Computed electron affinities of radicals (isolated molecules, 298.15 K, from a machine-learned potential, ±2 kJ/mol):

radical: anion | electron affinity (kJ/mol)
- CC(=O)Oc1cncc(C[NH])c1: CC(=O)Oc1cncc(C[NH-])c1 | 130
- CC(=O)Oc1cncc([NH])c1: CC(=O)Oc1cncc([NH-])c1 | 213
- [CH2]C(=O)Oc1cncc(C2CC2)c1: [CH2-]C(=O)Oc1cncc(C2CC2)c1 | 221
- [CH2]C(=O)Oc1cncc(C)c1: [CH2-]C(=O)Oc1cncc(C)c1 | 221
- [CH2]C(=O)Oc1cncc(N)c1: [CH2-]C(=O)Oc1cncc(N)c1 | 225
- [CH2]C(=O)Oc1cncc(C(C)(C)C)c1: [CH2-]C(=O)Oc1cncc(C(C)(C)C)c1 | 227
- [CH2]C(=O)Oc1cncc(C(C)C)c1: [CH2-]C(=O)Oc1cncc(C(C)C)c1 | 231
- [CH2]C(=O)Oc1cncc(Cc2ccccc2)c1: [CH2-]C(=O)Oc1cncc(Cc2ccccc2)c1 | 236
- [CH2]C(=O)Oc1cncc(CN)c1: [CH2-]C(=O)Oc1cncc(CN)c1 | 237
- [CH2]C(=O)Oc1cncc(O)c1: [CH2-]C(=O)Oc1cncc(O)c1 | 238
- [CH2]C(=O)Oc1cncc(F)c1: [CH2-]C(=O)Oc1cncc(F)c1 | 241
- [CH2]C(=O)Oc1cncc(Cl)c1: [CH2-]C(=O)Oc1cncc(Cl)c1 | 248
- [CH2]C(=O)Oc1cncc(OC(C)=O)c1: [CH2-]C(=O)Oc1cncc(OC(C)=O)c1 | 249
- [CH2]C(=O)Oc1cncc(C(N)=O)c1: [CH2-]C(=O)Oc1cncc(C(N)=O)c1 | 255
- CC(=O)Oc1cncc([O])c1: CC(=O)Oc1cncc([O-])c1 | 276
- CC(=O)Oc1cncc(C([NH])=O)c1: CC(=O)Oc1cncc(C([NH-])=O)c1 | 329